Enthalpies of homolysis, calculated (gas phase, 298.15 K, ±0.5 kcal/mol)

COc1ccc(O)nn1

bond	radicals formed	enthalpy of homolysis (kcal/mol)
C-O	[CH3] (methyl radical) + [O]c1ccc(O)nn1	72.4
O-H	COc1ccc([O])nn1 + [H] (hydrogen atom)	95.1
C-H	[CH2]Oc1ccc(O)nn1 + [H] (hydrogen atom)	99.0
C-O	C[O] (methoxy radical) + Oc1cc[c]nn1	104.9
C-H	COc1c[c]c(O)nn1 + [H] (hydrogen atom)	113.2
C-H	COc1[c]cc(O)nn1 + [H] (hydrogen atom)	113.4
C-O	COc1cc[c]nn1 + [OH] (hydroxyl radical)	114.8

COc1ccc(OC)nn1

bond	radicals formed	enthalpy of homolysis (kcal/mol)
C-O	[CH3] (methyl radical) + COc1ccc([O])nn1	72.0
C-H	[CH2]Oc1ccc(OC)nn1 + [H] (hydrogen atom)	98.9
C-O	C[O] (methoxy radical) + COc1cc[c]nn1	104.7
C-H	COc1[c]cc(OC)nn1 + [H] (hydrogen atom)	113.0